## Heats of reaction (computed, isolated molecules, 298.15 K, ±3 kJ/mol)

reaction	type	ΔH (kJ/mol)
CC(C)COCC(C)C + methane (C) = propane (CCC) + CCOCC(C)C	exchange of groups with methane	19
[N-]=[N+]=Nc1ccc(C(F)(F)F)o1 + nitric acid (O[N+](=O)[O-]) = [N-]=[N+]=Nc1cc([N+](=O)[O-])c(C(F)(F)F)o1 + water (O)	nitration of the aromatic ring with nitric acid	-84
C=CC(C=O)OC(F)(F)F + methane (C) = C=CCOC(F)(F)F + acetaldehyde (CC=O)	exchange of groups with methane	6
C=CN1CCC(Cc2ccccc2)C1 + hydrogen bromide (Br) = BrCCN1CCC(Cc2ccccc2)C1	addition of hydrogen bromide to the C=C bond	-46
CSc1ccnc(CN)n1 + chlorine (ClCl) = NCc1nccc(SCCl)n1 + hydrogen chloride (Cl)	chlorination of a saturated carbon	-107
CSN1CCOC(C(C)=O)C1 + methylamine (CN) = CN=C(C)C1CN(SC)CCO1 + water (O)	imine formation with methylamine	-4
C[Si](C)(C)C(=O)C=CCO + methylamine (CN) = CN=C(C=CCO)[Si](C)(C)C + water (O)	imine formation with methylamine	-16
O=C(O)N1CCC(Br)CC1 + methanol (CO) = COC(=O)N1CCC(Br)CC1 + water (O)	esterification with methanol	-17
CC(=O)OC(C)c1ccc(N)cc1 + nitric acid (O[N+](=O)[O-]) = CC(=O)OC(C)c1ccc(N)c([N+](=O)[O-])c1 + water (O)	nitration of the aromatic ring with nitric acid	-136
CS(=O)C1C2CC21 + hydrogen ([H][H]) = methylsulfinylcyclobutane (CS(=O)C1CCC1)	opening of the three-membered ring with hydrogen	-212
CC(C)CC(=NO)C(N)=O + hydrogen ([H][H]) = CC(C)CC(NO)C(N)=O	hydrogenation of the C=N bond	-48
COc1ccc(CCCC(=O)O)cc1 + nitric acid (O[N+](=O)[O-]) = COc1ccc(CCCC(=O)O)cc1[N+](=O)[O-] + water (O)	nitration of the aromatic ring with nitric acid	-104